Proton affinities (computed, isolated molecules, 298.15 K, machine-learned potential, ±0.02 eV)

C#Cc1cccc(C(=O)CS(C)(=O)=O)c1:

ion formed	atom	proton affinity (eV)
C#Cc1cccc(C(=[OH+])CS(C)(=O)=O)c1	O	8.869

C#Cc1cccc(C(=O)CSC)c1:

ion formed	atom	proton affinity (eV)
C#Cc1cccc(C(=[OH+])CSC)c1	O	9.098
C#Cc1cccc(C(=O)C[SH+]C)c1	S	8.893

C#Cc1cccc(C(=O)C[N+](=O)[O-])c1:

ion formed	atom	proton affinity (eV)
C#Cc1cccc(C(=[OH+])C[N+](=O)[O-])c1	O	8.635

C=CCC(=O)c1cccc(C(=O)O)c1:

ion formed	atom	proton affinity (eV)
C=CCC(=[OH+])c1cccc(C(=O)O)c1	O	8.973
C=CCC(=O)c1cccc(C(O)=[OH+])c1	O	8.525

C=CCC(=O)c1cccc(C(C)C)c1:

ion formed	atom	proton affinity (eV)
C=CCC(=[OH+])c1cccc(C(C)C)c1	O	9.222

C=CCC(=O)c1cccc(C2CC2)c1:

ion formed	atom	proton affinity (eV)
C=CCC(=[OH+])c1cccc(C2CC2)c1	O	9.235

C=CCC(=O)c1cccc(C=C)c1:

ion formed	atom	proton affinity (eV)
C=CCC(=[OH+])c1cccc(C=C)c1	O	9.157

C=CCC(=O)c1cccc(CC)c1:

ion formed	atom	proton affinity (eV)
C=CCC(=[OH+])c1cccc(CC)c1	O	9.218

C=CCC(=O)c1cccc(CN)c1:

ion formed	atom	proton affinity (eV)
C=CCC(=O)c1cccc(C[NH3+])c1	N	9.511
C=CCC(=[OH+])c1cccc(CN)c1	O	9.295

C=CCC(=O)c1cccc(CO)c1:

ion formed	atom	proton affinity (eV)
C=CCC(=[OH+])c1cccc(CO)c1	O	9.266
C=CCC(=O)c1cccc(C[OH2+])c1	O	8.239

C=CCC(=O)c1cccc(Cc2ccccc2)c1:

ion formed	atom	proton affinity (eV)
C=CCC(=[OH+])c1cccc(Cc2ccccc2)c1	O	9.299

C=CCC(=O)c1cccc(Cl)c1:

ion formed	atom	proton affinity (eV)
C=CCC(=[OH+])c1cccc(Cl)c1	O	8.963